Relaxed molecules: calculated positions (Å); atoms in the order of the SMILES, hydrogens last

atom,x (Å),y (Å),z (Å)
F1,-2.190,2.411,0.096
C2,-1.112,2.605,0.905
F3,-0.522,3.765,0.503
C4,-0.145,1.454,0.797
C5,0.353,1.261,-0.634
C6,1.335,0.097,-0.711
C7,0.743,-1.182,-0.147
O8,-0.390,-1.584,-0.968
C9,-0.168,-2.604,-1.794
F10,-1.267,-2.830,-2.492
F11,0.154,-3.734,-1.147
F12,0.834,-2.371,-2.655
C13,0.212,-0.987,1.261
C14,-0.780,0.171,1.329
H15,-1.486,2.758,1.918
H16,0.703,1.720,1.438
H17,0.828,2.173,-0.993
H18,-0.502,1.061,-1.282
H19,2.232,0.328,-0.131
H20,1.650,-0.072,-1.741
H21,1.478,-1.986,-0.161
H22,-0.249,-1.913,1.604
H23,1.065,-0.781,1.912
H24,-1.660,-0.068,0.732
H25,-1.112,0.310,2.359

Bonds of each atom but hydrogen, with their lengths:
F1: C2 1.362
C2: F1 1.362, F3 1.362, C4 1.507, H15 1.091
F3: C2 1.362
C4: C2 1.507, C5 1.527, C14 1.527, H16 1.096
C5: C4 1.527, C6 1.525, H17 1.089, H18 1.091
C6: C5 1.525, C7 1.518, H19 1.093, H20 1.090
C7: C6 1.518, O8 1.456, C13 1.517, H21 1.089
O8: C7 1.456, C9 1.331
C9: O8 1.331, F10 1.321, F11 1.341, F12 1.341
F10: C9 1.321
F11: C9 1.341
F12: C9 1.341
C13: C7 1.517, C14 1.526, H22 1.090, H23 1.093
C14: C4 1.527, C13 1.526, H24 1.090, H25 1.091

SMILES: FC(F)[C@@H]1CC[C@H](OC(F)(F)F)CC1

---

atom,x (Å),y (Å),z (Å)
C1,-1.925,-3.354,-2.289
C2,-1.153,-2.597,-1.244
O3,-0.557,-1.572,-1.498
C4,-1.159,-3.182,0.152
C5,-0.404,-2.317,1.146
C6,-1.020,-0.949,1.298
S7,-2.614,-0.686,1.547
O8,-0.085,-0.016,1.217
C9,-0.481,1.366,1.220
C10,0.649,2.152,0.636
C11,1.190,1.780,-0.596
C12,2.221,2.514,-1.162
C13,2.694,3.626,-0.484
F14,3.693,4.339,-1.031
C15,2.181,4.023,0.734
C16,1.153,3.269,1.294
H17,-2.970,-3.434,-1.985
H18,-1.857,-2.845,-3.244
H19,-1.537,-4.369,-2.380
H20,-2.197,-3.307,0.466
H21,-0.722,-4.182,0.107
H22,-0.416,-2.799,2.125
H23,0.631,-2.189,0.837
H24,-1.393,1.455,0.628
H25,-0.709,1.669,2.241
H26,0.804,0.905,-1.105
H27,2.657,2.243,-2.113
H28,2.584,4.894,1.231
H29,0.743,3.557,2.253

Bonds of each atom but hydrogen, with their lengths:
C1: C2 1.504, H17 1.091, H18 1.084, H19 1.090
C2: C1 1.504, O3 1.213, C4 1.514
O3: C2 1.213
C4: C2 1.514, C5 1.519, H20 1.092, H21 1.092
C5: C4 1.519, C6 1.508, H22 1.091, H23 1.088
C6: C5 1.508, S7 1.635, O8 1.323
S7: C6 1.635
O8: C6 1.323, C9 1.438
C9: O8 1.438, C10 1.495, H24 1.091, H25 1.089
C10: C9 1.495, C11 1.396, C16 1.391
C11: C10 1.396, C12 1.386, H26 1.083
C12: C11 1.386, C13 1.386, H27 1.081
C13: C12 1.386, F14 1.344, C15 1.380
F14: C13 1.344
C15: C13 1.380, C16 1.392, H28 1.081
C16: C10 1.391, C15 1.392, H29 1.082

Double bonds: C2=O3, C6=S7
Aromatic bonds: C10:C11, C10:C16, C11:C12, C12:C13, C13:C15, C15:C16

SMILES: CC(=O)CCC(=S)OCc1ccc(F)cc1

---

atom,x (Å),y (Å),z (Å)
C1,4.078,-1.799,2.463
C2,2.593,-1.570,2.413
C3,1.970,-0.698,3.307
C4,0.595,-0.509,3.292
C5,-0.193,-1.171,2.353
N6,-1.593,-0.992,2.376
C7,-2.170,-0.445,1.371
C8,-1.545,0.120,0.184
C9,-2.296,0.643,-0.801
C10,-1.815,1.257,-2.037
C11,-0.458,1.316,-2.377
C12,-0.053,1.907,-3.564
C13,-0.995,2.450,-4.436
C14,-2.344,2.399,-4.112
C15,-2.749,1.805,-2.922
C16,0.415,-2.053,1.459
C17,1.791,-2.246,1.495
H18,4.468,-2.060,1.481
H19,4.326,-2.614,3.145
H20,4.599,-0.909,2.811
H21,2.571,-0.162,4.030
H22,0.122,0.161,3.998
H23,-3.254,-0.367,1.421
H24,-0.465,0.119,0.133
H25,-3.376,0.616,-0.684
H26,0.286,0.896,-1.713
H27,0.998,1.943,-3.813
H28,-0.675,2.908,-5.362
H29,-3.081,2.817,-4.782
H30,-3.800,1.761,-2.671
H31,-0.197,-2.587,0.745
H32,2.247,-2.934,0.795

Bonds of each atom but hydrogen, with their lengths:
C1: C2 1.503, H18 1.088, H19 1.091, H20 1.088
C2: C1 1.503, C3 1.396, C17 1.394
C3: C2 1.396, C4 1.388, H21 1.082
C4: C3 1.388, C5 1.393, H22 1.082
C5: C4 1.393, N6 1.412, C16 1.395
N6: C5 1.412, C7 1.281
C7: N6 1.281, C8 1.456, H23 1.088
C8: C7 1.456, C9 1.345, H24 1.081
C9: C8 1.345, C10 1.462, H25 1.087
C10: C9 1.462, C11 1.400, C15 1.399
C11: C10 1.400, C12 1.386, H26 1.082
C12: C11 1.386, C13 1.394, H27 1.081
C13: C12 1.394, C14 1.388, H28 1.081
C14: C13 1.388, C15 1.390, H29 1.080
C15: C10 1.399, C14 1.390, H30 1.081
C16: C5 1.395, C17 1.390, H31 1.081
C17: C2 1.394, C16 1.390, H32 1.082

Double bonds: N6=C7, C8=C9
Aromatic bonds: C2:C3, C2:C17, C3:C4, C4:C5, C5:C16, C10:C11, C10:C15, C11:C12, C12:C13, C13:C14, C14:C15, C16:C17

SMILES: Cc1ccc(/N=C\C=C\c2ccccc2)cc1

---

atom,x (Å),y (Å),z (Å)
C1,2.374,-2.341,-3.306
O2,1.094,-1.816,-2.930
C3,0.902,-1.732,-1.609
O4,1.705,-2.072,-0.783
C5,-0.487,-1.195,-1.334
S6,-0.682,-0.557,0.329
C7,0.380,0.845,0.120
O8,0.978,1.077,-0.899
C9,0.522,1.723,1.347
O10,-0.409,1.387,2.365
C11,-1.641,1.947,2.226
C12,-2.554,1.478,3.316
O13,-1.919,2.704,1.339
H14,2.494,-3.350,-2.923
H15,2.382,-2.336,-4.389
H16,3.165,-1.711,-2.910
H17,-0.728,-0.425,-2.060
H18,-1.202,-2.010,-1.440
H19,1.511,1.555,1.767
H20,0.415,2.759,1.035
H21,-2.131,1.734,4.284
H22,-2.642,0.395,3.266
H23,-3.526,1.941,3.192

Bonds of each atom but hydrogen, with their lengths:
C1: O2 1.434, H14 1.086, H15 1.083, H16 1.086
O2: C1 1.434, C3 1.338
C3: O2 1.338, O4 1.201, C5 1.514
O4: C3 1.201
C5: C3 1.514, S6 1.792, H17 1.085, H18 1.089
S6: C5 1.792, C7 1.771
C7: S6 1.771, O8 1.204, C9 1.515
O8: C7 1.204
C9: C7 1.515, O10 1.420, H19 1.088, H20 1.087
O10: C9 1.420, C11 1.360
C11: O10 1.360, C12 1.497, O13 1.199
C12: C11 1.497, H21 1.087, H22 1.088, H23 1.084
O13: C11 1.199

Double bonds: C3=O4, C7=O8, C11=O13

SMILES: COC(=O)CSC(=O)COC(C)=O